# Electron affinities of radicals (calculated, gas phase, 298.15 K, ±1.9 kJ/mol)

radical: anion, electron affinity (kJ/mol)
- C[CH]C(=O)C[N+](=O)[O-]: C[CH-]C(=O)C[N+](=O)[O-], 223.3